Bond lengths and angles of CN(C)c1nc2ncc(F)nc2n1/C=N/O (calculated, isolated molecules, atoms numbered as in the SMILES, hydrogens last):

bond     length (Å)
C1-N2    1.456
N2-C3    1.459
N2-C4    1.360
C4:N5    1.310
N5:C6    1.379
C6:N7    1.324
N7:C8    1.339
C8:C9    1.393
C9-F10   1.331
C9:N11   1.320
N11:C12  1.316
C12:N13  1.388
N13-C14  1.395
C14=N15  1.272
N15-O16  1.403
N13:C4   1.411
C12:C6   1.402

angle      value (degrees)
C1-N2-C3   112.7
C1-N2-C4   114.3
C3-N2-C4   117.9
N2-C4-N5   124.6
N2-C4-N13  121.9
N5-C4-N13  113.5
C4-N5-C6   105.2
N5-C6-N7   128.2
N5-C6-C12  110.4
N7-C6-C12  121.4
C6-N7-C8   114.3
N7-C8-C9   121.9
C8-C9-F10  118.8
C8-C9-N11  125.1